Reaction thermochemistry (computed, isolated molecules, 298.15 K, from a machine-learned potential, ±3 kJ/mol)

{"reaction": "COCC(=O)C=C(O)F + CN (methylamine) ⇌ CN=C(C=C(O)F)COC + O (water)", "type": "imine formation with methylamine", "reaction_enthalpy_kj_per_mol": 25.2, "gibbs_energy_of_reaction_kj_per_mol": 32.0}
{"reaction": "COCC(=O)C=C(O)F + C#N (hydrogen cyanide) ⇌ COCC(O)(C#N)C=C(O)F", "type": "addition of hydrogen cyanide to the carbonyl group", "reaction_enthalpy_kj_per_mol": 4.3, "gibbs_energy_of_reaction_kj_per_mol": 50.3}
{"reaction": "COCC(=O)C=C(O)F + C (methane) ⇌ CC=C(O)F + COCC=O", "type": "exchange of groups with methane", "reaction_enthalpy_kj_per_mol": 105.6, "gibbs_energy_of_reaction_kj_per_mol": 86.4}
{"reaction": "COCC(=O)C=C(O)F + C (methane) ⇌ CCOC + O=CC=C(O)F", "type": "exchange of groups with methane", "reaction_enthalpy_kj_per_mol": 80.6, "gibbs_energy_of_reaction_kj_per_mol": 68.5}
{"reaction": "BrC1CCCCNC1 ⇌ C1=CCNCCC1 + Br (hydrogen bromide)", "type": "loss of hydrogen bromide", "reaction_enthalpy_kj_per_mol": 77.1, "gibbs_energy_of_reaction_kj_per_mol": 30.9}
{"reaction": "BrC1CCCCNC1 ⇌ C1=CNCCCC1 + Br (hydrogen bromide)", "type": "loss of hydrogen bromide", "reaction_enthalpy_kj_per_mol": 51.5, "gibbs_energy_of_reaction_kj_per_mol": 4.0}
{"reaction": "BrC1CCCCNC1 + ClCl (chlorine) ⇌ ClC1NCCCCC1Br + Cl (hydrogen chloride)", "type": "chlorination of a saturated carbon", "reaction_enthalpy_kj_per_mol": -139.9, "gibbs_energy_of_reaction_kj_per_mol": -138.1}
{"reaction": "BrC1CCCCNC1 + Cl (hydrogen chloride) ⇌ ClC1CCCCNC1 + Br (hydrogen bromide)", "type": "exchange of bromine for chlorine", "reaction_enthalpy_kj_per_mol": 9.9, "gibbs_energy_of_reaction_kj_per_mol": 9.0}
{"reaction": "OCC1C=CC1 + C (methane) ⇌ CC1C=CC1 + CO (methanol)", "type": "exchange of groups with methane", "reaction_enthalpy_kj_per_mol": 25.8, "gibbs_energy_of_reaction_kj_per_mol": 17.1}
{"reaction": "OCC1C=CC1 ⇌ C=C1C=CC1 + O (water)", "type": "loss of water", "reaction_enthalpy_kj_per_mol": 29.1, "gibbs_energy_of_reaction_kj_per_mol": -17.6}
{"reaction": "OCC1C=CC1 + ClCl (chlorine) ⇌ OCC1(Cl)C=CC1 + Cl (hydrogen chloride)", "type": "chlorination of a saturated carbon", "reaction_enthalpy_kj_per_mol": -140.2, "gibbs_energy_of_reaction_kj_per_mol": -137.3}
{"reaction": "OCC1C=CC1 + [H][H] (hydrogen) ⇌ OCC1CCC1 (hydroxymethylcyclobutane)", "type": "hydrogenation of the C=C bond", "reaction_enthalpy_kj_per_mol": -133.8, "gibbs_energy_of_reaction_kj_per_mol": -98.1}
{"reaction": "CN(C)C(=O)CP(C)C + C (methane) ⇌ CCP(C)C + CN(C)C=O (N,N-dimethylformamide)", "type": "exchange of groups with methane", "reaction_enthalpy_kj_per_mol": 31.1, "gibbs_energy_of_reaction_kj_per_mol": 21.7}
{"reaction": "CN(C)C(=O)CP(C)C + C (methane) ⇌ CC(=O)N(C)C + CP(C)C", "type": "exchange of groups with methane", "reaction_enthalpy_kj_per_mol": 11.7, "gibbs_energy_of_reaction_kj_per_mol": 3.4}
{"reaction": "CN(C)C(=O)CP(C)C + O (water) ⇌ CNC (dimethylamine) + CP(C)CC(=O)O", "type": "hydrolysis of the C(=O)-N bond", "reaction_enthalpy_kj_per_mol": 24.6, "gibbs_energy_of_reaction_kj_per_mol": 21.9}
{"reaction": "CN(C)C(=O)CP(C)C + ClCl (chlorine) ⇌ CN(C)C(=O)CP(C)CCl + Cl (hydrogen chloride)", "type": "chlorination of a saturated carbon", "reaction_enthalpy_kj_per_mol": -113.6, "gibbs_energy_of_reaction_kj_per_mol": -110.0}